Conformers (computed, isolated molecules, atoms numbered as in the SMILES, hydrogens last, ±0.4 kJ/mol)

**CN([C@H]1CCCN1)[C@H]1COC[C@@H]2CNCC[C@H]21**

conformer: shape | ΔE (kJ/mol)
1: C1-N2-C3-C4 -71°; C1-N2-C8-C9 9°; N2 on C8 axial; C13 on C12 equatorial; C16 on C17 equatorial; C11 on C12 equatorial; C8 on C17 equatorial | 0.00
2: C1-N2-C3-C4 176°; C1-N2-C8-C9 -62°; N2 on C8 axial; C13 on C12 equatorial; C16 on C17 equatorial; C11 on C12 equatorial; C8 on C17 equatorial | 1.12
3: C1-N2-C3-C4 -71°; C1-N2-C8-C9 150°; N2 on C8 axial; C13 on C12 equatorial; C16 on C17 equatorial; C11 on C12 equatorial; C8 on C17 equatorial | 1.33
4: C1-N2-C3-C4 -69°; C1-N2-C8-C9 -52° | 14.12
5: C1-N2-C3-C4 -163°; C1-N2-C8-C9 149°; N2 on C8 axial; C13 on C12 equatorial; C16 on C17 equatorial; C11 on C12 equatorial; C8 on C17 equatorial | 24.25

**CN([C@H]1CCCN1)[C@H]1COC[C@@H]2CNCC[C@@H]21**

1: C1-N2-C3-C4 -76°; C1-N2-C8-C9 161°; N2 on C8 axial; C13 on C12 equatorial; C16 on C17 axial; C11 on C12 axial; C8 on C17 equatorial | 0.00
2: C1-N2-C3-C4 -72°; C1-N2-C8-C9 155°; N2 on C8 axial; C13 on C12 equatorial; C16 on C17 axial; C11 on C12 axial; C8 on C17 equatorial | 2.93
3: C1-N2-C3-C4 -61°; C1-N2-C8-C9 -49° | 9.06
4: C1-N2-C3-C4 102°; C1-N2-C8-C9 44°; N2 on C8 axial; C13 on C12 equatorial; C16 on C17 axial; C11 on C12 axial; C8 on C17 equatorial | 10.04
5: C1-N2-C3-C4 177°; C1-N2-C8-C9 -59° | 18.65

**CN([C@H]1CCCNC1)[C@H]1CCC[C@H](S(C)(=O)=O)C1**

1: C1-N2-C3-C4 -63°; C1-N2-C9-C10 63°; C12-C13-S14-C15 170°; N2 on C3 equatorial; N2 on C9 axial; S14 on C13 equatorial | 0.00
2: C1-N2-C3-C4 81°; C1-N2-C9-C10 -36°; C12-C13-S14-C15 67°; N2 on C3 equatorial; N2 on C9 equatorial; S14 on C13 axial | 9.00
3: C1-N2-C3-C4 -61°; C1-N2-C9-C10 62°; C12-C13-S14-C15 164°; N2 on C3 equatorial; N2 on C9 equatorial; S14 on C13 axial | 10.10
4: C1-N2-C3-C4 -53°; C1-N2-C9-C10 -178°; C12-C13-S14-C15 58° | 26.82
5: C1-N2-C3-C4 57°; C1-N2-C9-C10 -57°; C12-C13-S14-C15 179° | 28.19

**CN([C@H]1CCCNC1)[C@H]1CCC[C@@H](S(C)(=O)=O)C1**

1: C1-N2-C3-C4 155°; C1-N2-C9-C10 -83°; C12-C13-S14-C15 -178° | 0.00
2: C1-N2-C3-C4 -53°; C1-N2-C9-C10 180°; C12-C13-S14-C15 -179° | 1.81
3: C1-N2-C3-C4 -39°; C1-N2-C9-C10 78°; C12-C13-S14-C15 -64° | 1.89
4: C1-N2-C3-C4 -40°; C1-N2-C9-C10 -58°; C12-C13-S14-C15 -170° | 4.16
5: C1-N2-C3-C4 -43°; C1-N2-C9-C10 80°; C12-C13-S14-C15 67° | 4.64